**Geometry (calculated, isolated molecules, Å, at the energy minimum)**

NC(=O)[C@@H]1CCC(=O)[C@H](C(F)(F)F)C1, C8H10F3NO2

24
NC(=O)[C@@H]1CCC(=O)[C@H](C(F)(F)F)C1
N -1.956 -0.690 -2.743
C -1.428 0.259 -1.927
O -1.473 1.444 -2.189
C -0.783 -0.251 -0.649
C -1.544 0.304 0.555
C -0.886 -0.126 1.868
C 0.570 0.271 1.888
O 1.056 0.956 2.755
C 1.358 -0.241 0.686
C 2.813 0.172 0.717
F 3.462 -0.355 -0.339
F 2.971 1.492 0.651
F 3.434 -0.271 1.809
C 0.675 0.205 -0.613
H -2.386 -0.396 -3.600
H -1.893 -1.666 -2.532
H -0.820 -1.345 -0.624
H -2.582 -0.029 0.535
H -1.551 1.393 0.478
H -1.373 0.323 2.730
H -0.944 -1.214 1.965
H 1.355 -1.334 0.734
H 0.698 1.293 -0.688
H 1.223 -0.195 -1.466

Rotational constants (GHz): 1.149, 0.435, 0.363

NC(=O)[C@@H]1CCC(=O)[C@@H](O)C1, C7H11NO3

22
NC(=O)[C@@H]1CCC(=O)[C@@H](O)C1
N 0.589 -2.681 0.595
C 1.085 -1.417 0.542
O 1.809 -0.976 1.415
C 0.666 -0.609 -0.682
C 1.323 0.770 -0.688
C 0.750 1.707 0.385
C -0.749 1.726 0.334
O -1.422 2.733 0.252
C -1.426 0.369 0.349
O -2.813 0.503 0.224
C -0.857 -0.474 -0.792
H 0.872 -3.269 1.357
H 0.047 -3.072 -0.150
H 1.021 -1.165 -1.554
H 1.164 1.214 -1.673
H 2.396 0.672 -0.536
H 1.051 1.330 1.364
H 1.119 2.723 0.267
H -1.177 -0.112 1.304
H -2.979 1.456 0.212
H -1.361 -1.441 -0.789
H -1.109 0.014 -1.736

Rotational constants (GHz): 1.808, 0.877, 0.709

NC(=O)[C@@H]1CCC(=O)[C@@H]([N+](=O)[O-])C1, C7H10N2O4

23
NC(=O)[C@@H]1CCC(=O)[C@@H]([N+](=O)[O-])C1
N 2.465 1.952 -0.411
C 1.671 0.944 0.026
O 1.928 0.311 1.037
C 0.417 0.701 -0.795
C -0.782 1.408 -0.143
C -1.205 0.744 1.171
C -1.493 -0.717 0.942
O -2.544 -1.249 1.199
C -0.325 -1.467 0.308
N -0.755 -2.877 0.056
O -1.282 -3.132 -1.015
O -0.569 -3.671 0.961
C 0.131 -0.791 -0.982
H 2.298 2.419 -1.281
H 3.303 2.154 0.102
H 0.564 1.133 -1.787
H -1.617 1.376 -0.846
H -0.549 2.459 0.033
H -2.099 1.208 1.580
H -0.394 0.821 1.898
H 0.484 -1.520 1.032
H -0.660 -0.905 -1.722
H 1.013 -1.304 -1.364

Rotational constants (GHz): 1.431, 0.563, 0.496

NC(=O)[C@@H]1CCC(=O)[C@H]([N+](=O)[O-])C1, C7H10N2O4

23
NC(=O)[C@@H]1CCC(=O)[C@H]([N+](=O)[O-])C1
N 0.862 2.925 -1.350
C 1.135 1.979 -0.416
O 2.158 1.981 0.239
C 0.073 0.907 -0.228
C -0.366 0.882 1.236
C -1.377 -0.235 1.500
C -0.842 -1.566 1.038
O -0.772 -2.551 1.727
C -0.361 -1.545 -0.413
N 0.175 -2.895 -0.759
O -0.622 -3.692 -1.228
O 1.352 -3.113 -0.531
C 0.670 -0.446 -0.625
H 0.042 2.884 -1.923
H 1.557 3.625 -1.534
H -0.792 1.125 -0.863
H 0.523 0.737 1.851
H -0.799 1.843 1.517
H -1.626 -0.317 2.556
H -2.299 -0.036 0.945
H -1.228 -1.410 -1.060
H 0.988 -0.441 -1.668
H 1.548 -0.642 -0.013

Rotational constants (GHz): 1.412, 0.505, 0.430

NC(=O)C1CCC(=O)CC1, C7H11NO2

21
NC(=O)C1CCC(=O)CC1
N 0.620 2.151 -2.135
C 0.054 0.949 -1.853
O -0.491 0.273 -2.704
C 0.153 0.492 -0.410
C 0.941 -0.817 -0.346
C 1.028 -1.346 1.087
C -0.341 -1.457 1.718
O -0.719 -2.462 2.278
C -1.206 -0.223 1.596
C -1.253 0.285 0.154
H 1.038 2.719 -1.425
H 0.557 2.500 -3.075
H 0.671 1.252 0.186
H 1.944 -0.677 -0.750
H 0.436 -1.543 -0.985
H 1.510 -2.320 1.130
H 1.614 -0.649 1.695
H -0.768 0.549 2.237
H -2.198 -0.456 1.976
H -1.767 -0.437 -0.482
H -1.823 1.214 0.108

Rotational constants (GHz): 3.107, 0.759, 0.715

N[C@@H]1C[C@H](Br)CCC1=O, C6H10BrNO

19
N[C@@H]1C[C@H](Br)CCC1=O
N -0.119 1.332 2.200
C -0.099 0.929 0.811
C -1.121 -0.191 0.577
C -1.131 -0.622 -0.876
Br -2.456 -2.033 -1.132
C 0.229 -1.114 -1.332
C 1.274 -0.008 -1.140
C 1.264 0.483 0.289
O 2.254 0.502 0.984
H 0.600 2.027 2.360
H 0.144 0.542 2.778
H -0.398 1.788 0.199
H -0.861 -1.049 1.203
H -2.103 0.158 0.890
H -1.478 0.189 -1.514
H 0.192 -1.423 -2.376
H 0.505 -1.990 -0.741
H 1.031 0.835 -1.794
H 2.274 -0.356 -1.385

Rotational constants (GHz): 2.483, 0.566, 0.483